# Reaction enthalpies from bond strengths, calculated (gas phase, 298.15 K, bond dissociation enthalpies in kcal/mol, from a machine-learned potential, ±0.4 kcal/mol)

Clc1nccnn1 + BrBr → Clc1ncc(Br)nn1 + Br
Broken: C-H in Clc1nccnn1 110.5, Br-Br in BrBr 46.0
Formed: C-Br in Clc1ncc(Br)nn1 77.7, H-Br in Br 87.2
ΔH = 156.5 - 164.9 = -8.4 kcal/mol

Clc1ncn[nH]1 + Br → Clc1nc(Br)n[nH]1 + [H][H]
Broken: C-H in Clc1ncn[nH]1 119.2, Br-H in Br 87.2
Formed: C-Br in Clc1nc(Br)n[nH]1 84.7, H-H in [H][H] 104.1
ΔH = 206.4 - 188.8 = 17.6 kcal/mol

Clc1ncncn1 + CCl → Cc1ncncn1 + ClCl
Broken: C-Cl in Clc1ncncn1 92.7, C-Cl in CCl 83.6
Formed: C-C in Cc1ncncn1 103.1, Cl-Cl in ClCl 57.8
ΔH = 176.3 - 160.9 = 15.4 kcal/mol

Clc1ncno1 + [H][H] → Cl + c1ncon1
Broken: Cl-C in Clc1ncno1 99.1, H-H in [H][H] 104.1
Formed: Cl-H in Cl 103.0, C-H in c1ncon1 119.4
ΔH = 203.2 - 222.4 = -19.2 kcal/mol

Clc1nnc[nH]1 + N → NCl + c1nnc[nH]1
Broken: Cl-C in Clc1nnc[nH]1 99.3, N-H in N 107.2
Formed: Cl-N in NCl 61.3, C-H in c1nnc[nH]1 118.8
ΔH = 206.5 - 180.1 = 26.4 kcal/mol

Clc1nnon1 + N → Nc1nnon1 + Cl
Broken: C-Cl in Clc1nnon1 100.8, N-H in N 107.2
Formed: C-N in Nc1nnon1 118.0, Cl-H in Cl 103.0
ΔH = 208.0 - 221.0 = -13.0 kcal/mol

Clc1noc(Cl)n1 + F → Fc1noc(Cl)n1 + Cl
Broken: C-Cl in Clc1noc(Cl)n1 99.0, F-H in F 136.3
Formed: C-F in Fc1noc(Cl)n1 130.2, Cl-H in Cl 103.0
ΔH = 235.3 - 233.2 = 2.1 kcal/mol

Clc1sncc1NCc1ccccn1 + Cl → ClCc1ccccn1 + Nc1cnsc1Cl
Broken: C-N in Clc1sncc1NCc1ccccn1 61.7, Cl-H in Cl 103.0
Formed: C-Cl in ClCc1ccccn1 72.2, N-H in Nc1cnsc1Cl 89.6
ΔH = 164.7 - 161.8 = 2.9 kcal/mol